**Calculated effects of one substituent (gas phase, 298.15 K, ±2 kJ/mol)**

Bond dissociation enthalpy:

| substituent | molecule | product | bond dissociation enthalpy (kJ/mol) |
| --- | --- | --- | --- |
| fluoro | O=C(OC[N+](=O)[O-])c1cccc(F)c1 | O=C(OC[N+](=O)[O-])c1cc[c]c(F)c1 + [H] | 483.4 |
| methyl | Cc1cccc(C(=O)OC[N+](=O)[O-])c1 | Cc1[c]ccc(C(=O)OC[N+](=O)[O-])c1 + [H] | 471.8 |
| dimethylamino | CN(C)c1cccc(C(=O)OC[N+](=O)[O-])c1 | CN(C)c1[c]ccc(C(=O)OC[N+](=O)[O-])c1 + [H] | 466.3 |
| vinyl | C=Cc1cccc(C(=O)OC[N+](=O)[O-])c1 | C=Cc1[c]ccc(C(=O)OC[N+](=O)[O-])c1 + [H] | 473.6 |
| acetoxy | CC(=O)Oc1cccc(C(=O)OC[N+](=O)[O-])c1 | CC(=O)Oc1[c]ccc(C(=O)OC[N+](=O)[O-])c1 + [H] | 476.5 |
| hydroxy | O=C(OC[N+](=O)[O-])c1cccc(O)c1 | O=C(OC[N+](=O)[O-])c1cc[c]c(O)c1 + [H] | 477.1 |
| methylthio | CSc1cccc(C(=O)OC[N+](=O)[O-])c1 | CSc1[c]ccc(C(=O)OC[N+](=O)[O-])c1 + [H] | 472.3 |
| ethyl | CCc1cccc(C(=O)OC[N+](=O)[O-])c1 | CCc1[c]ccc(C(=O)OC[N+](=O)[O-])c1 + [H] | 471.9 |
| cyclopropyl | O=C(OC[N+](=O)[O-])c1cccc(C2CC2)c1 | O=C(OC[N+](=O)[O-])c1cc[c]c(C2CC2)c1 + [H] | 470.7 |
| methoxy | COc1cccc(C(=O)OC[N+](=O)[O-])c1 | COc1[c]ccc(C(=O)OC[N+](=O)[O-])c1 + [H] | 474.7 |
| amino | Nc1cccc(C(=O)OC[N+](=O)[O-])c1 | Nc1[c]ccc(C(=O)OC[N+](=O)[O-])c1 + [H] | 474.5 |
| acetyl | CC(=O)c1cccc(C(=O)OC[N+](=O)[O-])c1 | CC(=O)c1[c]ccc(C(=O)OC[N+](=O)[O-])c1 + [H] | 470.8 |
| ethynyl | C#Cc1cccc(C(=O)OC[N+](=O)[O-])c1 | C#Cc1[c]ccc(C(=O)OC[N+](=O)[O-])c1 + [H] | 478.1 |
| bromo | O=C(OC[N+](=O)[O-])c1cccc(Br)c1 | O=C(OC[N+](=O)[O-])c1cc[c]c(Br)c1 + [H] | 478.3 |
| carbamoyl | NC(=O)c1cccc(C(=O)OC[N+](=O)[O-])c1 | NC(=O)c1[c]ccc(C(=O)OC[N+](=O)[O-])c1 + [H] | 467.4 |
| tert-butyl | CC(C)(C)c1cccc(C(=O)OC[N+](=O)[O-])c1 | CC(C)(C)c1[c]ccc(C(=O)OC[N+](=O)[O-])c1 + [H] | 467.1 |
| acetamido | CC(=O)Nc1cccc(C(=O)OC[N+](=O)[O-])c1 | CC(=O)Nc1[c]ccc(C(=O)OC[N+](=O)[O-])c1 + [H] | 474.6 |
| methoxycarbonyl | COC(=O)c1cccc(C(=O)OC[N+](=O)[O-])c1 | COC(=O)c1[c]ccc(C(=O)OC[N+](=O)[O-])c1 + [H] | 477.3 |
| aminomethyl | NCc1cccc(C(=O)OC[N+](=O)[O-])c1 | NCc1[c]ccc(C(=O)OC[N+](=O)[O-])c1 + [H] | 472.1 |
| isopropyl | CC(C)c1cccc(C(=O)OC[N+](=O)[O-])c1 | CC(C)c1[c]ccc(C(=O)OC[N+](=O)[O-])c1 + [H] | 471.8 |
| chloro | O=C(OC[N+](=O)[O-])c1cccc(Cl)c1 | O=C(OC[N+](=O)[O-])c1cc[c]c(Cl)c1 + [H] | 480.1 |
| trifluoromethyl | O=C(OC[N+](=O)[O-])c1cccc(C(F)(F)F)c1 | O=C(OC[N+](=O)[O-])c1cc[c]c(C(F)(F)F)c1 + [H] | 478.7 |
| H | O=C(OC[N+](=O)[O-])c1ccccc1 | O=C(OC[N+](=O)[O-])c1cc[c]cc1 + [H] | 472.7 |
| carboxy | O=C(O)c1cccc(C(=O)OC[N+](=O)[O-])c1 | O=C(O)c1[c]ccc(C(=O)OC[N+](=O)[O-])c1 + [H] | 477.9 |
| formyl | O=Cc1cccc(C(=O)OC[N+](=O)[O-])c1 | O=Cc1[c]ccc(C(=O)OC[N+](=O)[O-])c1 + [H] | 476.3 |
| hydroxymethyl | O=C(OC[N+](=O)[O-])c1cccc(CO)c1 | O=C(OC[N+](=O)[O-])c1cc[c]c(CO)c1 + [H] | 475.9 |
| methylsulfonyl | CS(=O)(=O)c1cccc(C(=O)OC[N+](=O)[O-])c1 | CS(=O)(=O)c1[c]ccc(C(=O)OC[N+](=O)[O-])c1 + [H] | 480.3 |
| cyano | N#Cc1cccc(C(=O)OC[N+](=O)[O-])c1 | N#Cc1[c]ccc(C(=O)OC[N+](=O)[O-])c1 + [H] | 480.7 |
| nitro | O=C(OC[N+](=O)[O-])c1cccc([N+](=O)[O-])c1 | O=C(OC[N+](=O)[O-])c1cc[c]c([N+](=O)[O-])c1 + [H] | 484.9 |
| mercapto | O=C(OC[N+](=O)[O-])c1cccc(S)c1 | O=C(OC[N+](=O)[O-])c1cc[c]c(S)c1 + [H] | 475.4 |

Deprotonation enthalpy:

| substituent | molecule | product | deprotonation enthalpy (kJ/mol) |
| --- | --- | --- | --- |
| fluoro | CN(CF)C(=O)CC(F)(F)F | CN(CF)C(=O)[CH-]C(F)(F)F | 1465.4 |
| ethyl | CCCN(C)C(=O)CC(F)(F)F | CCCN(C)C(=O)[CH-]C(F)(F)F | 1489.1 |
| nitro | CN(C[N+](=O)[O-])C(=O)CC(F)(F)F | CN(C[N+](=O)[O-])C(=O)[CH-]C(F)(F)F | 1435.8 |
| methylthio | CSCN(C)C(=O)CC(F)(F)F | CSCN(C)C(=O)[CH-]C(F)(F)F | 1464.2 |
| isopropyl | CC(C)CN(C)C(=O)CC(F)(F)F | CC(C)CN(C)C(=O)[CH-]C(F)(F)F | 1492.5 |
| formyl | CN(CC=O)C(=O)CC(F)(F)F | CN(CC=O)C(=O)[CH-]C(F)(F)F | 1463.3 |
| methylsulfonyl | CN(CS(C)(=O)=O)C(=O)CC(F)(F)F | CN(CS(C)(=O)=O)C(=O)[CH-]C(F)(F)F | 1429.7 |
| chloro | CN(CCl)C(=O)CC(F)(F)F | CN(CCl)C(=O)[CH-]C(F)(F)F | 1447.4 |
| carboxy | CN(CC(=O)O)C(=O)CC(F)(F)F | CN(CC(=O)O)C(=O)[CH-]C(F)(F)F | 1409.9 |
| methoxycarbonyl | COC(=O)CN(C)C(=O)CC(F)(F)F | COC(=O)CN(C)C(=O)[CH-]C(F)(F)F | 1476.1 |
| aminomethyl | CN(CCN)C(=O)CC(F)(F)F | CN(CCN)C(=O)[CH-]C(F)(F)F | 1477.5 |
| acetamido | CC(=O)NCN(C)C(=O)CC(F)(F)F | CC(=O)NCN(C)C(=O)[CH-]C(F)(F)F | 1455.9 |
| trifluoromethyl | CN(CC(F)(F)F)C(=O)CC(F)(F)F | CN(CC(F)(F)F)C(=O)[CH-]C(F)(F)F | 1458.9 |
| acetoxy | CC(=O)OCN(C)C(=O)CC(F)(F)F | CC(=O)OCN(C)C(=O)[CH-]C(F)(F)F | 1458.6 |
| benzyl | CN(CCc1ccccc1)C(=O)CC(F)(F)F | CN(CCc1ccccc1)C(=O)[CH-]C(F)(F)F | 1485.9 |
| vinyl | C=CCN(C)C(=O)CC(F)(F)F | C=CCN(C)C(=O)[CH-]C(F)(F)F | 1485.7 |
| H | CN(C)C(=O)CC(F)(F)F | CN(C)C(=O)[CH-]C(F)(F)F | 1490.5 |
| ethynyl | C#CCN(C)C(=O)CC(F)(F)F | C#CCN(C)C(=O)[CH-]C(F)(F)F | 1475.4 |
| mercapto | CN(CS)C(=O)CC(F)(F)F | CN(CS)C(=O)[CH-]C(F)(F)F | 1460.8 |
| acetyl | CC(=O)CN(C)C(=O)CC(F)(F)F | CC(=O)CN(C)C(=O)[CH-]C(F)(F)F | 1458.7 |
| carbamoyl | CN(CC(N)=O)C(=O)CC(F)(F)F | CN(CC(N)=O)C(=O)[CH-]C(F)(F)F | 1444.7 |
| hydroxymethyl | CN(CCO)C(=O)CC(F)(F)F | CN(CCO)C(=O)[CH-]C(F)(F)F | 1453.4 |
| bromo | CN(CBr)C(=O)CC(F)(F)F | CN(CBr)C(=O)[CH-]C(F)(F)F | 1436.8 |
| cyano | CN(CC#N)C(=O)CC(F)(F)F | CN(CC#N)C(=O)[CH-]C(F)(F)F | 1453.9 |
| cyclopropyl | CN(CC1CC1)C(=O)CC(F)(F)F | CN(CC1CC1)C(=O)[CH-]C(F)(F)F | 1485.3 |
| tert-butyl | CN(CC(C)(C)C)C(=O)CC(F)(F)F | CN(CC(C)(C)C)C(=O)[CH-]C(F)(F)F | 1484.4 |
| phenyl | CN(Cc1ccccc1)C(=O)CC(F)(F)F | CN(Cc1ccccc1)C(=O)[CH-]C(F)(F)F | 1475.7 |
| methoxy | COCN(C)C(=O)CC(F)(F)F | COCN(C)C(=O)[CH-]C(F)(F)F | 1467.5 |
| dimethylamino | CN(C)CN(C)C(=O)CC(F)(F)F | CN(C)CN(C)C(=O)[CH-]C(F)(F)F | 1481.5 |
| amino | CN(CN)C(=O)CC(F)(F)F | CN(CN)C(=O)[CH-]C(F)(F)F | 1477.0 |
| methyl | CCN(C)C(=O)CC(F)(F)F | CCN(C)C(=O)[CH-]C(F)(F)F | 1491.0 |
| hydroxy | CN(CO)C(=O)CC(F)(F)F | CN(CO)C(=O)[CH-]C(F)(F)F | 1459.1 |

Imine formation with methylamine with CN:

| substituent | molecule | product | reaction enthalpy (kJ/mol) |
| --- | --- | --- | --- |
| bromo | [N-]=[N+]=CC(=O)CBr | CN=C(C=[N+]=[N-])CBr + O | 1.4 |
| acetamido | CC(=O)NCC(=O)C=[N+]=[N-] | CN=C(C=[N+]=[N-])CNC(C)=O + O | -1.0 |
| trimethylsilyl | C[Si](C)(C)CC(=O)C=[N+]=[N-] | CN=C(C=[N+]=[N-])C[Si](C)(C)C + O | 13.4 |
| carboxy | [N-]=[N+]=CC(=O)CC(=O)O | CN=C(C=[N+]=[N-])CC(=O)O + O | 3.0 |
| cyclopropyl | [N-]=[N+]=CC(=O)CC1CC1 | CN=C(C=[N+]=[N-])CC1CC1 + O | 0.6 |
| allyl | C=CCCC(=O)C=[N+]=[N-] | C=CCCC(C=[N+]=[N-])=NC + O | 4.1 |
| 4-pyridyl | [N-]=[N+]=CC(=O)Cc1ccncc1 | CN=C(C=[N+]=[N-])Cc1ccncc1 + O | -1.5 |
| cyclobutyl | [N-]=[N+]=CC(=O)CC1CCC1 | CN=C(C=[N+]=[N-])CC1CCC1 + O | 0.8 |
| tert-butyl | CC(C)(C)CC(=O)C=[N+]=[N-] | CN=C(C=[N+]=[N-])CC(C)(C)C + O | 12.0 |
| amino | [N-]=[N+]=CC(=O)CN | CN=C(C=[N+]=[N-])CN + O | 2.5 |
| vinyl | C=CCC(=O)C=[N+]=[N-] | C=CCC(C=[N+]=[N-])=NC + O | 0.7 |
| hydroxymethyl | [N-]=[N+]=CC(=O)CCO | CN=C(C=[N+]=[N-])CCO + O | -1.3 |
| 4-aminophenyl | [N-]=[N+]=CC(=O)Cc1ccc(N)cc1 | CN=C(C=[N+]=[N-])Cc1ccc(N)cc1 + O | 5.5 |
| phenyl | [N-]=[N+]=CC(=O)Cc1ccccc1 | CN=C(C=[N+]=[N-])Cc1ccccc1 + O | 4.6 |
| 2-furyl | [N-]=[N+]=CC(=O)Cc1ccco1 | CN=C(C=[N+]=[N-])Cc1ccco1 + O | 14.3 |
| cyano | N#CCC(=O)C=[N+]=[N-] | CN=C(C=[N+]=[N-])CC#N + O | 7.6 |
| methylthio | CSCC(=O)C=[N+]=[N-] | CN=C(C=[N+]=[N-])CSC + O | 3.4 |
| chloromethyl | [N-]=[N+]=CC(=O)CCCl | CN=C(C=[N+]=[N-])CCCl + O | 11.9 |
| propynyl | CC#CCC(=O)C=[N+]=[N-] | CC#CCC(C=[N+]=[N-])=NC + O | 8.8 |
| fluoro | [N-]=[N+]=CC(=O)CF | CN=C(C=[N+]=[N-])CF + O | -13.3 |
| 4-nitrophenyl | [N-]=[N+]=CC(=O)Cc1ccc([N+](=O)[O-])cc1 | CN=C(C=[N+]=[N-])Cc1ccc([N+](=O)[O-])cc1 + O | 0.7 |
| nitro | [N-]=[N+]=CC(=O)C[N+](=O)[O-] | CN=C(C=[N+]=[N-])C[N+](=O)[O-] + O | 9.4 |
| 4-(trifluoromethyl)phenyl | [N-]=[N+]=CC(=O)Cc1ccc(C(F)(F)F)cc1 | CN=C(C=[N+]=[N-])Cc1ccc(C(F)(F)F)cc1 + O | 1.2 |
| silyl | [N-]=[N+]=CC(=O)C[SiH3] | CN=C(C=[N+]=[N-])C[SiH3] + O | 6.7 |
| methylsulfonyl | CS(=O)(=O)CC(=O)C=[N+]=[N-] | CN=C(C=[N+]=[N-])CS(C)(=O)=O + O | 12.6 |
| methoxycarbonyl | COC(=O)CC(=O)C=[N+]=[N-] | CN=C(C=[N+]=[N-])CC(=O)OC + O | 4.6 |
| dimethylamino | CN(C)CC(=O)C=[N+]=[N-] | CN=C(C=[N+]=[N-])CN(C)C + O | 5.4 |
| acetoxy | CC(=O)OCC(=O)C=[N+]=[N-] | CN=C(C=[N+]=[N-])COC(C)=O + O | -2.4 |
| 2-hydroxyethyl | [N-]=[N+]=CC(=O)CCCO | CN=C(C=[N+]=[N-])CCCO + O | 3.1 |
| trifluoromethoxy | [N-]=[N+]=CC(=O)COC(F)(F)F | CN=C(C=[N+]=[N-])COC(F)(F)F + O | -7.1 |
| isopropenyl | C=C(C)CC(=O)C=[N+]=[N-] | C=C(C)CC(C=[N+]=[N-])=NC + O | 1.0 |
| difluoromethyl | [N-]=[N+]=CC(=O)CC(F)F | CN=C(C=[N+]=[N-])CC(F)F + O | 3.6 |
| carbamoyl | [N-]=[N+]=CC(=O)CC(N)=O | CN=C(C=[N+]=[N-])CC(N)=O + O | 19.9 |
| ethynyl | C#CCC(=O)C=[N+]=[N-] | C#CCC(C=[N+]=[N-])=NC + O | -0.4 |
| H | CC(=O)C=[N+]=[N-] | CN=C(C)C=[N+]=[N-] + O | 2.3 |
| oxiranyl | [N-]=[N+]=CC(=O)CC1CO1 | CN=C(C=[N+]=[N-])CC1CO1 + O | 1.9 |
| fluoromethyl | [N-]=[N+]=CC(=O)CCF | CN=C(C=[N+]=[N-])CCF + O | 4.5 |
| isopropyl | CC(C)CC(=O)C=[N+]=[N-] | CN=C(C=[N+]=[N-])CC(C)C + O | 4.7 |
| dihydroxyboryl | [N-]=[N+]=CC(=O)CB(O)O | CN=C(C=[N+]=[N-])CB(O)O + O | 2.4 |
| 4-fluorophenyl | [N-]=[N+]=CC(=O)Cc1ccc(F)cc1 | CN=C(C=[N+]=[N-])Cc1ccc(F)cc1 + O | 1.9 |